Isomers of C16H27N3O2Si (computed, gas phase, 298.15 K, ±0.3 kcal/mol)

isomer: relative enthalpy (kcal/mol)
- CC[C@H]1CCC[C@@H]1C(=O)N(CO)c1cncnc1[Si](C)(C)C: 0.0
- CC[C@H]1CCC[C@H]1C(=O)N(CO)c1cncnc1[Si](C)(C)C: 1.5